A distorted molecule, computed forces (kJ/mol/Å, ±0.9) and positions (Å). Atoms in the order of the SMILES, hydrogens last

C#CC[C@@H]1C[C@H]1Cl

Energy above the relaxed shape: 100.7 kJ/mol

{"atoms": ["C", "C", "C", "C", "C", "C", "Cl", "H", "H", "H", "H", "H", "H", "H"],
 "forces": [[0.0, -1.6, -0.3], [-0.4, 1.5, 0.6], [-6.8, 0.8, -0.3], [-6.1, -12.7, 12.2], [23.0, -318.2, 244.6], [8.2, -15.2, 15.5], [1.0, 1.9, -3.6], [0.5, 0.6, 0.7], [1.8, 0.2, -0.2], [1.3, -1.0, 0.1], [1.5, -0.9, -2.4], [-20.3, 357.8, -290.6], [-3.5, -14.5, 19.4], [-0.4, 1.0, 4.4]],
 "positions": [[-0.815, 2.449, -0.487], [-0.817, 1.277, -0.767], [-0.803, -0.149, -1.089], [0.034, -0.978, -0.137], [0.11, -0.658, 1.334], [1.293, -0.433, 0.448], [2.684, -1.491, 0.592], [-0.826, 3.485, -0.255], [-1.83, -0.52, -1.078], [-0.43, -0.277, -2.106], [0.066, -2.029, -0.382], [0.172, -1.737, 2.227], [-0.4, 0.227, 1.689], [1.576, 0.582, 0.217]]}